Electron affinities of radicals (calculated, isolated molecules, 298.15 K, from a machine-learned potential, ±2 kJ/mol)

| radical | anion | electron affinity (kJ/mol) |
| --- | --- | --- |
| [C]#CC1COC(N)C1 | [C-]#CC1COC(N)C1 | 311 |
| CCCCCC[O] | CCCCCC[O-] | 178 |
| N#C[CH]C(=O)CC1CC1 | N#C[CH-]C(=O)CC1CC1 | 279 |
| N#CCC(=O)[CH]C1CC1 | N#CCC(=O)[CH-]C1CC1 | 207 |
| Cn1ncc(C([O])=O)n1 | Cn1ncc(C(=O)[O-])n1 | 354 |
| [CH2]C(=O)CN(C)C(C)=O | [CH2-]C(=O)CN(C)C(C)=O | 222 |
| CC(=O)[CH]N(C)C(C)=O | CC(=O)[CH-]N(C)C(C)=O | 191 |
| [CH2]C(=O)N(C)CC(C)=O | [CH2-]C(=O)N(C)CC(C)=O | 185 |
| [O]CCC(CO)CO | [O-]CCC(CO)CO | 262 |
| [O]CC(CO)CCO | [O-]CC(CO)CCO | 304 |
| FC1=CC=C(Br)[N]1 | Fc1ccc(Br)[n-]1 | 248 |
| C=C(C)[CH]C(=O)C1CC1 | C=C(C)[CH-]C(=O)C1CC1 | 183 |
| C=C(C)CC(=O)[C]1CC1 | C=C(C)CC(=O)[C-]1CC1 | 174 |
| [NH]C(CF)CCO | [NH-]C(CF)CCO | 180 |
| NC(CF)CC[O] | NC(CF)CC[O-] | 224 |